Relaxed molecules, calculated positions (Å). Atoms in no particular order

16
C5H10O
H -2.591 0.091 1.338
C -1.235 0.299 -0.309
H -0.269 0.772 1.491
C -0.182 0.684 0.412
H 1.127 0.897 -1.261
H 1.130 -1.614 0.221
H -3.345 0.645 -0.161
H 2.163 -1.223 -1.169
H 1.459 2.013 0.075
C 2.079 -1.164 -0.079
H -1.119 0.206 -1.384
C 1.162 0.994 -0.170
C -2.584 -0.016 0.254
H -2.878 -1.036 0.006
O 2.187 0.171 0.362
H 2.896 -1.717 0.374

Bonds of each atom but hydrogen, with their lengths:
C2: C4 1.333, H11 1.085, C13 1.495
C4: C2 1.333, H3 1.086, C12 1.497
C10: H6 1.092, H8 1.095, O15 1.410, H16 1.086
C12: C4 1.497, H5 1.096, H9 1.089, O15 1.418
C13: H1 1.089, C2 1.495, H7 1.090, H14 1.090
O15: C10 1.410, C12 1.418

Double bond: C2=C4

C2=C4 E: C13 and C12 on opposite sides

SMILES: C/C=C/COC

Atoms in the order of the SMILES: C13, C2, C4, C12, O15, C10

---

18
C4H9O4P
O -0.945 0.934 1.485
H -2.850 -0.045 -0.931
H -0.970 0.216 -2.599
C -1.844 -0.482 -0.853
P 0.328 0.210 1.497
C -0.750 0.294 -1.529
H 1.426 1.509 -0.121
H -0.464 -1.723 1.133
C 0.667 -0.191 -1.238
C 1.303 0.433 0.012
O 0.217 -1.351 1.717
H 2.290 0.004 0.184
H -0.886 1.345 -1.268
O -1.693 -1.549 -0.298
O 1.337 0.634 2.643
H 1.305 0.046 -2.088
H 0.659 -1.278 -1.143
H 0.868 0.992 3.401

Bonds of each atom but hydrogen, with their lengths:
O1: P5 1.465
C4: H2 1.100, C6 1.502, O14 1.212
P5: O1 1.465, C10 1.790, O11 1.580, O15 1.585
C6: H3 1.095, C4 1.502, C9 1.526, H13 1.091
C9: C6 1.526, C10 1.535, H16 1.089, H17 1.091
C10: P5 1.790, H7 1.091, C9 1.535, H12 1.090
O11: P5 1.580, H8 0.971
O14: C4 1.212
O15: P5 1.585, H18 0.961

Double bonds: O1=P5, C4=O14

SMILES: O=CCCCP(=O)(O)O

Atoms in the order of the SMILES: O14, C4, C6, C9, C10, P5, O1, O15, O11